## Conformers, computed (isolated molecules, atoms numbered as in the SMILES, hydrogens last, ±0.1 kcal/mol)

### O[C@@H](c1cn[nH]c1)c1cc(CCCc2n[nH]c3cccnc23)no1

conformer	shape	energy above the lowest (kcal/mol)
1	H25-O1-C2-C3 -64°; O1-C2-C3-C4 96°; O1-C2-C8-C9 124°; C9-C10-C11-C12 49°; C10-C11-C12-C13 69°	0.00
2	H25-O1-C2-C3 -97°; O1-C2-C3-C4 -168°; O1-C2-C8-C9 150°; C9-C10-C11-C12 46°; C10-C11-C12-C13 79°	1.34
3	H25-O1-C2-C3 180°; O1-C2-C3-C4 173°; O1-C2-C8-C9 -18°; C9-C10-C11-C12 53°; C10-C11-C12-C13 80°	1.35
4	H25-O1-C2-C3 -171°; O1-C2-C3-C4 -165°; O1-C2-C8-C9 -119°; C9-C10-C11-C12 79°; C10-C11-C12-C13 -62°	2.08
5	H25-O1-C2-C3 172°; O1-C2-C3-C4 173°; O1-C2-C8-C9 -13°; C9-C10-C11-C12 95°; C10-C11-C12-C13 -63°	2.97

### O[C@@H](c1cn[nH]c1)n1cc2cccnc2n1

conformer	shape	energy above the lowest (kcal/mol)
1	H17-O1-C2-C3 -173°; O1-C2-C3-C4 -164°; O1-C2-N8-C9 -116°	0.00
2	H17-O1-C2-C3 -171°; O1-C2-C3-C4 41°; O1-C2-N8-C9 -123°	0.69
3	H17-O1-C2-C3 -58°; O1-C2-C3-C4 -85°; O1-C2-N8-C9 116°	0.92

### O[C@@H](c1cn[nH]n1)[C@@H]1CCO[C@@H](/N=C/c2nnc3c(n2)CCN3)S1

conformer	shape	energy above the lowest (kcal/mol)
1	H25-O1-C2-C3 -83°; O1-C2-C3-C4 -4°; O1-C2-C8-C9 60°; O11-C12-N13-C14 -130°; N13-C14-C15-N16 179°; C2 on C8 equatorial; N13 on C12 axial	0.00
2	H25-O1-C2-C3 -57°; O1-C2-C3-C4 -120°; O1-C2-C8-C9 172°; O11-C12-N13-C14 -130°; N13-C14-C15-N16 -180°; C2 on C8 equatorial; N13 on C12 axial	1.22
3	H25-O1-C2-C3 -166°; O1-C2-C3-C4 34°; O1-C2-C8-C9 -177°; O11-C12-N13-C14 168°; N13-C14-C15-N16 -178°; C2 on C8 equatorial; N13 on C12 axial	1.24
4	H25-O1-C2-C3 -162°; O1-C2-C3-C4 42°; O1-C2-C8-C9 -177°; O11-C12-N13-C14 -130°; N13-C14-C15-N16 2°; C2 on C8 equatorial; N13 on C12 axial	1.84
5	H25-O1-C2-C3 9°; O1-C2-C3-C4 168°; O1-C2-C8-C9 58°; O11-C12-N13-C14 -130°; N13-C14-C15-N16 16°; C2 on C8 equatorial; N13 on C12 axial; hydrogen bond O1-H···N7 2.11 Å	2.28